**Calculated electron affinities of radicals (isolated molecules, 298.15 K, from a machine-learned potential, ±0.5 kcal/mol)**

radical: anion; electron affinity (kcal/mol)
[CH2]S(=O)(=O)CS(=O)(=O)NC[N+](=O)[O-]: [CH2-]S(=O)(=O)CS(=O)(=O)NC[N+](=O)[O-]; 70.6
CS(=O)(=O)[CH]S(=O)(=O)NC[N+](=O)[O-]: CS(=O)(=O)[CH-]S(=O)(=O)NC[N+](=O)[O-]; 87.7
CS(=O)(=O)CS(=O)(=O)[N]C[N+](=O)[O-]: CS(=O)(=O)CS(=O)(=O)[N-]C[N+](=O)[O-]; 104.5
[CH2]S(=O)(=O)NCC(F)(F)F: [CH2-]S(=O)(=O)NCC(F)(F)F; 57.9
CS(=O)(=O)[N]CC(F)(F)F: CS(=O)(=O)[N-]CC(F)(F)F; 78.7
[CH2]S(=O)(=O)NCC(N)=O: [CH2-]S(=O)(=O)NCC(N)=O; 60.7
CS(=O)(=O)[N]CC(N)=O: CS(=O)(=O)[N-]CC(N)=O; 78.2
CS(=O)(=O)N[CH]C(N)=O: CS(=O)(=O)N[CH-]C(N)=O; 46.8
CS(=O)(=O)NCC([NH])=O: CS(=O)(=O)NCC([NH-])=O; 82.5
[CH2]S(=O)(=O)NCC=O: [CH2-]S(=O)(=O)NCC=O; 56.1
CS(=O)(=O)[N]CC=O: CS(=O)(=O)[N-]CC=O; 77.0
CS(=O)(=O)N[CH]C=O: CS(=O)(=O)N[CH-]C=O; 53.5
[CH2]S(=O)(=O)NCCN: [CH2-]S(=O)(=O)NCCN; 50.6
CS(=O)(=O)[N]CCN: CS(=O)(=O)[N-]CCN; 70.4
[CH2]S(=O)(=O)NCCO: [CH2-]S(=O)(=O)NCCO; 56.9
CS(=O)(=O)[N]CCO: CS(=O)(=O)[N-]CCO; 73.6
[CH2]S(=O)(=O)NCCc1ccccc1: [CH2-]S(=O)(=O)NCCc1ccccc1; 52.5
CS(=O)(=O)[N]CCc1ccccc1: CS(=O)(=O)[N-]CCc1ccccc1; 69.8
[CH2]S(=O)(=O)NCN: [CH2-]S(=O)(=O)NCN; 54.1
CS(=O)(=O)[N]CN: CS(=O)(=O)[N-]CN; 71.0